# Conformers, computed (gas phase, atoms numbered as in the SMILES, hydrogens last, ±0.1 kcal/mol)

## CC(=O)O[C@@H](C)CC(=O)O

| conformer | shape | relative energy (kcal/mol) |
| --- | --- | --- |
| 1 | C1-C2-O4-C5 177°; C2-O4-C5-C6 85°; O4-C5-C7-C8 66°; C5-C7-C8-O9 19°; C7-C8-O10-H20 -178° | 0.00 |
| 2 | C1-C2-O4-C5 -179°; C2-O4-C5-C6 159°; O4-C5-C7-C8 172°; C5-C7-C8-O9 -6°; C7-C8-O10-H20 178° | 0.07 |
| 3 | C1-C2-O4-C5 -180°; C2-O4-C5-C6 81°; O4-C5-C7-C8 169°; C5-C7-C8-O9 -8°; C7-C8-O10-H20 178° | 0.49 |
| 4 | C1-C2-O4-C5 -180°; C2-O4-C5-C6 159°; O4-C5-C7-C8 -178°; C5-C7-C8-O9 126°; C7-C8-O10-H20 -179° | 0.91 |

## N[C@@H](C(=O)NCC(=O)O)c1ccncc1

| conformer | shape | relative energy (kcal/mol) |
| --- | --- | --- |
| 1 | H16-N1-C2-C3 -171°; N1-C2-C3-O4 -159°; C2-C3-N5-C6 177°; C3-N5-C6-C7 174°; N5-C6-C7-O8 1° | 0.00 |
| 2 | H16-N1-C2-C3 -165°; N1-C2-C3-O4 -162°; C2-C3-N5-C6 -179°; C3-N5-C6-C7 -75°; N5-C6-C7-O8 -122°; hydrogen bond O9-H···O4 1.77 Å | 0.52 |
| 3 | H16-N1-C2-C3 -84°; N1-C2-C3-O4 165°; C2-C3-N5-C6 166°; C3-N5-C6-C7 -72°; N5-C6-C7-O8 -6°; hydrogen bond N5-H···N1 2.13 Å | 0.80 |
| 4 | H16-N1-C2-C3 -154°; N1-C2-C3-O4 35°; C2-C3-N5-C6 -175°; C3-N5-C6-C7 178°; N5-C6-C7-O8 0° | 1.47 |
| 5 | H16-N1-C2-C3 -55°; N1-C2-C3-O4 22°; C2-C3-N5-C6 -173°; C3-N5-C6-C7 169°; N5-C6-C7-O8 -1° | 2.22 |

## Cc1ccc(C[C@@](O)(C#N)c2ccncc2)cc1

| conformer | shape | relative energy (kcal/mol) |
| --- | --- | --- |
| 1 | C4-C5-C6-C7 92°; C5-C6-C7-O8 -54°; C6-C7-O8-H26 48°; C6-C7-C11-C12 -79° | 0.00 |
| 2 | C4-C5-C6-C7 93°; C5-C6-C7-O8 -53°; C6-C7-O8-H26 47°; C6-C7-C11-C12 96° | 0.00 |
| 3 | C4-C5-C6-C7 86°; C5-C6-C7-O8 178°; C6-C7-O8-H26 180°; C6-C7-C11-C12 81° | 0.24 |
| 4 | C4-C5-C6-C7 86°; C5-C6-C7-O8 -180°; C6-C7-O8-H26 179°; C6-C7-C11-C12 82° | 0.25 |
| 5 | C4-C5-C6-C7 97°; C5-C6-C7-O8 67°; C6-C7-O8-H26 -178°; C6-C7-C11-C12 -86° | 0.81 |